Conformers, computed (isolated molecules, atoms numbered as in the SMILES, hydrogens last, ±0.1 kcal/mol)

Nc1ccc(SCCO)cc1:

conformer: shape | ΔE (kcal/mol)
1: H12-N1-C2-C3 -158°; C4-C5-S6-C7 -98°; C5-S6-C7-C8 67°; S6-C7-C8-O9 59°; C7-C8-O9-H20 -47° | 0.00
2: H12-N1-C2-C3 -155°; C4-C5-S6-C7 -48°; C5-S6-C7-C8 115°; S6-C7-C8-O9 -59°; C7-C8-O9-H20 60° | 1.61
3: H12-N1-C2-C3 -26°; C4-C5-S6-C7 68°; C5-S6-C7-C8 72°; S6-C7-C8-O9 -75°; C7-C8-O9-H20 57° | 1.72
4: H12-N1-C2-C3 157°; C4-C5-S6-C7 -105°; C5-S6-C7-C8 69°; S6-C7-C8-O9 -177°; C7-C8-O9-H20 -68° | 2.30
5: H12-N1-C2-C3 -158°; C4-C5-S6-C7 -108°; C5-S6-C7-C8 69°; S6-C7-C8-O9 -179°; C7-C8-O9-H20 176° | 2.36

C=C[C@H](CO)OC/C=C/c1ccc(Cl)cc1:

1: C1-C2-C3-C4 -117°; C2-C3-C4-O5 -179°; C3-C4-O5-H23 50°; C2-C3-O6-C7 -75°; C3-O6-C7-C8 175° | 0.00
2: C1-C2-C3-C4 107°; C2-C3-C4-O5 176°; C3-C4-O5-H23 54°; C2-C3-O6-C7 -81°; C3-O6-C7-C8 169° | 0.04
3: C1-C2-C3-C4 -120°; C2-C3-C4-O5 -180°; C3-C4-O5-H23 51°; C2-C3-O6-C7 -79°; C3-O6-C7-C8 -85° | 0.87
4: C1-C2-C3-C4 -122°; C2-C3-C4-O5 -62°; C3-C4-O5-H23 -53°; C2-C3-O6-C7 -64°; C3-O6-C7-C8 -176° | 0.94
5: C1-C2-C3-C4 -105°; C2-C3-C4-O5 64°; C3-C4-O5-H23 -57°; C2-C3-O6-C7 -69°; C3-O6-C7-C8 -174° | 1.76

C=C[C@H](CO)OC/C=C\c1ccc(Cl)cc1:

1: C1-C2-C3-C4 -120°; C2-C3-C4-O5 -179°; C3-C4-O5-H23 51°; C2-C3-O6-C7 -72°; C3-O6-C7-C8 -174° | 0.00
2: C1-C2-C3-C4 -125°; C2-C3-C4-O5 -63°; C3-C4-O5-H23 -57°; C2-C3-O6-C7 -68°; C3-O6-C7-C8 -176° | 0.71
3: C1-C2-C3-C4 -121°; C2-C3-C4-O5 178°; C3-C4-O5-H23 49°; C2-C3-O6-C7 -77°; C3-O6-C7-C8 -75° | 0.91
4: C1-C2-C3-C4 -118°; C2-C3-C4-O5 -180°; C3-C4-O5-H23 49°; C2-C3-O6-C7 -67°; C3-O6-C7-C8 96°; hydrogen bond O5-H···O6 2.24 Å | 1.19
5: C1-C2-C3-C4 -124°; C2-C3-C4-O5 -63°; C3-C4-O5-H23 -55°; C2-C3-O6-C7 -69°; C3-O6-C7-C8 -68° | 1.78